Geometry, calculated (gas phase, Å, at the energy minimum)

15
C5H5F3OS
H -0.713 -1.505 1.384
H -0.909 -3.136 -0.438
F 1.587 2.526 1.830
H 0.127 -0.416 -1.417
H 0.006 -1.889 -3.334
C -0.357 -0.773 0.673
C -0.548 -2.393 -1.139
F -0.429 3.143 1.445
O 0.402 1.424 0.304
C -0.063 0.433 1.159
H -0.159 0.709 2.197
C 0.656 2.614 0.878
C -0.232 -1.159 -0.716
S -0.455 -3.010 -2.768
F 1.086 3.434 -0.059

Structure: FC(F)(F)O/C=C\C=C\S